Enthalpies of isomers, calculated (gas phase, 298.15 K):

**C10H10BClO2 (±0.2 kcal/mol)**

isomer: enthalpy above the lowest of these (kcal/mol)
C=C(/C=C\c1ccc(Cl)cc1)B(O)O: 1.4
C=C(/C=C/c1ccc(Cl)cc1)B(O)O: 0.0

**C10H12O4 (±0.2 kcal/mol)**

O=C(Cc1ccco1)C[C@@H](O)[C@@H]1CO1: 0.0
O=C(Cc1ccco1)C[C@@H](O)[C@H]1CO1: 0.2

**C14H16O (±0.2 kcal/mol)**

C=CCCC(=O)/C=C\Cc1ccccc1: 1.7
C=CCCC(=O)/C=C/Cc1ccccc1: 0.0

**C13H16N6O2S2 (±1 kcal/mol)**

C#C[C@@H]1CC[C@@]2(/N=N/c3cncnn3)CC[C@@H](S(N)(=O)=O)S[C@@H]12: 68.1
O=S(=O)(Nc1cnc2nncnc2n1)[C@@H]1CS[C@H]2CCC[C@@H]2C1: 0.0